Calculated bond dissociation enthalpy by substituent (isolated molecules, 298.15 K, machine-learned potential, ±2 kJ/mol)

{"substituent": "methylthio", "molecule": "CSc1cccc(CCCN)c1", "product": "[CH2]c1cccc(SC)c1 + [CH2]CN", "bond_dissociation_enthalpy_kj_per_mol": 323.1}
{"substituent": "cyclopropyl", "molecule": "NCCCc1cccc(C2CC2)c1", "product": "[CH2]CN + [CH2]c1cccc(C2CC2)c1", "bond_dissociation_enthalpy_kj_per_mol": 323.6}
{"substituent": "methyl", "molecule": "Cc1cccc(CCCN)c1", "product": "[CH2]c1cccc(C)c1 + [CH2]CN", "bond_dissociation_enthalpy_kj_per_mol": 326.0}
{"substituent": "isopropyl", "molecule": "CC(C)c1cccc(CCCN)c1", "product": "[CH2]c1cccc(C(C)C)c1 + [CH2]CN", "bond_dissociation_enthalpy_kj_per_mol": 326.1}
{"substituent": "H", "molecule": "NCCCc1ccccc1", "product": "[CH2]CN + [CH2]c1ccccc1", "bond_dissociation_enthalpy_kj_per_mol": 326.4}
{"substituent": "aminomethyl", "molecule": "NCCCc1cccc(CN)c1", "product": "[CH2]CN + [CH2]c1cccc(CN)c1", "bond_dissociation_enthalpy_kj_per_mol": 326.6}
{"substituent": "ethyl", "molecule": "CCc1cccc(CCCN)c1", "product": "[CH2]c1cccc(CC)c1 + [CH2]CN", "bond_dissociation_enthalpy_kj_per_mol": 326.7}
{"substituent": "benzyl", "molecule": "NCCCc1cccc(Cc2ccccc2)c1", "product": "[CH2]CN + [CH2]c1cccc(Cc2ccccc2)c1", "bond_dissociation_enthalpy_kj_per_mol": 326.7}
{"substituent": "vinyl", "molecule": "C=Cc1cccc(CCCN)c1", "product": "[CH2]c1cccc(C=C)c1 + [CH2]CN", "bond_dissociation_enthalpy_kj_per_mol": 326.8}
{"substituent": "methoxy", "molecule": "COc1cccc(CCCN)c1", "product": "[CH2]c1cccc(OC)c1 + [CH2]CN", "bond_dissociation_enthalpy_kj_per_mol": 326.8}
{"substituent": "hydroxymethyl", "molecule": "NCCCc1cccc(CO)c1", "product": "[CH2]CN + [CH2]c1cccc(CO)c1", "bond_dissociation_enthalpy_kj_per_mol": 327.2}
{"substituent": "amino", "molecule": "NCCCc1cccc(N)c1", "product": "[CH2]CN + [CH2]c1cccc(N)c1", "bond_dissociation_enthalpy_kj_per_mol": 327.2}
{"substituent": "tert-butyl", "molecule": "CC(C)(C)c1cccc(CCCN)c1", "product": "[CH2]c1cccc(C(C)(C)C)c1 + [CH2]CN", "bond_dissociation_enthalpy_kj_per_mol": 327.5}
{"substituent": "hydroxy", "molecule": "NCCCc1cccc(O)c1", "product": "[CH2]CN + [CH2]c1cccc(O)c1", "bond_dissociation_enthalpy_kj_per_mol": 327.6}
{"substituent": "fluoro", "molecule": "NCCCc1cccc(F)c1", "product": "[CH2]CN + [CH2]c1cccc(F)c1", "bond_dissociation_enthalpy_kj_per_mol": 327.6}
{"substituent": "phenyl", "molecule": "NCCCc1cccc(-c2ccccc2)c1", "product": "[CH2]CN + [CH2]c1cccc(-c2ccccc2)c1", "bond_dissociation_enthalpy_kj_per_mol": 327.9}
{"substituent": "dimethylamino", "molecule": "CN(C)c1cccc(CCCN)c1", "product": "[CH2]c1cccc(N(C)C)c1 + [CH2]CN", "bond_dissociation_enthalpy_kj_per_mol": 328.2}
{"substituent": "ethynyl", "molecule": "C#Cc1cccc(CCCN)c1", "product": "C#Cc1cccc([CH2])c1 + [CH2]CN", "bond_dissociation_enthalpy_kj_per_mol": 328.3}
{"substituent": "mercapto", "molecule": "NCCCc1cccc(S)c1", "product": "[CH2]CN + [CH2]c1cccc(S)c1", "bond_dissociation_enthalpy_kj_per_mol": 328.5}
{"substituent": "chloro", "molecule": "NCCCc1cccc(Cl)c1", "product": "[CH2]CN + [CH2]c1cccc(Cl)c1", "bond_dissociation_enthalpy_kj_per_mol": 328.5}
{"substituent": "bromo", "molecule": "NCCCc1cccc(Br)c1", "product": "[CH2]CN + [CH2]c1cccc(Br)c1", "bond_dissociation_enthalpy_kj_per_mol": 328.9}
{"substituent": "methoxycarbonyl", "molecule": "COC(=O)c1cccc(CCCN)c1", "product": "[CH2]c1cccc(C(=O)OC)c1 + [CH2]CN", "bond_dissociation_enthalpy_kj_per_mol": 329.0}
{"substituent": "carbamoyl", "molecule": "NCCCc1cccc(C(N)=O)c1", "product": "[CH2]CN + [CH2]c1cccc(C(N)=O)c1", "bond_dissociation_enthalpy_kj_per_mol": 329.1}
{"substituent": "formyl", "molecule": "NCCCc1cccc(C=O)c1", "product": "[CH2]CN + [CH2]c1cccc(C=O)c1", "bond_dissociation_enthalpy_kj_per_mol": 329.1}
{"substituent": "acetyl", "molecule": "CC(=O)c1cccc(CCCN)c1", "product": "[CH2]c1cccc(C(C)=O)c1 + [CH2]CN", "bond_dissociation_enthalpy_kj_per_mol": 329.4}
{"substituent": "carboxy", "molecule": "NCCCc1cccc(C(=O)O)c1", "product": "[CH2]CN + [CH2]c1cccc(C(=O)O)c1", "bond_dissociation_enthalpy_kj_per_mol": 329.5}
{"substituent": "trifluoromethyl", "molecule": "NCCCc1cccc(C(F)(F)F)c1", "product": "[CH2]CN + [CH2]c1cccc(C(F)(F)F)c1", "bond_dissociation_enthalpy_kj_per_mol": 329.6}
{"substituent": "acetamido", "molecule": "CC(=O)Nc1cccc(CCCN)c1", "product": "[CH2]c1cccc(NC(C)=O)c1 + [CH2]CN", "bond_dissociation_enthalpy_kj_per_mol": 330.0}
{"substituent": "nitro", "molecule": "NCCCc1cccc([N+](=O)[O-])c1", "product": "[CH2]CN + [CH2]c1cccc([N+](=O)[O-])c1", "bond_dissociation_enthalpy_kj_per_mol": 330.9}
{"substituent": "cyano", "molecule": "N#Cc1cccc(CCCN)c1", "product": "[CH2]c1cccc(C#N)c1 + [CH2]CN", "bond_dissociation_enthalpy_kj_per_mol": 331.0}
{"substituent": "methylsulfonyl", "molecule": "CS(=O)(=O)c1cccc(CCCN)c1", "product": "[CH2]c1cccc(S(C)(=O)=O)c1 + [CH2]CN", "bond_dissociation_enthalpy_kj_per_mol": 332.0}
{"substituent": "acetoxy", "molecule": "CC(=O)Oc1cccc(CCCN)c1", "product": "[CH2]c1cccc(OC(C)=O)c1 + [CH2]CN", "bond_dissociation_enthalpy_kj_per_mol": 332.7}